Proton affinities of CC(=O)c1cnnnc1 (calculated, gas phase, 298.15 K, from a machine-learned potential, ±0.5 kcal/mol)

ion formed,atom,proton affinity (kcal/mol)
CC(=O)c1cn[nH+]nc1,N,207.8
CC(=O)c1cnn[nH+]c1,N,205.4
CC(=[OH+])c1cnnnc1,O,181.6